Reaction enthalpies from bond strengths, calculated (gas phase, 298.15 K, bond dissociation enthalpies in kcal/mol, machine-learned potential, ±0.5 kcal/mol)

Nc1snnc1[N+](=O)[O-] + ClCl -> NCl + O=[N+]([O-])c1nnsc1Cl; broken N-C in Nc1snnc1[N+](=O)[O-] 115.9, Cl-Cl in ClCl 57.8; formed N-Cl in NCl 61.3, C-Cl in O=[N+]([O-])c1nnsc1Cl 94.8; ΔH 173.7 - 156.1 = 17.6 kcal/mol

O=C(Br)n1ncnn1 + [H][H] -> O=Cn1ncnn1 + Br; broken C-Br in O=C(Br)n1ncnn1 67.4, H-H in [H][H] 104.1; formed C-H in O=Cn1ncnn1 98.5, Br-H in Br 87.2; ΔH 171.5 - 185.7 = -14.2 kcal/mol

O=C(CF)n1cnnn1 + OO -> OCF + O=C(O)n1cnnn1; broken C-C in O=C(CF)n1cnnn1 90.7, O-O in OO 50.1; formed C-O in OCF 103.1, C-O in O=C(O)n1cnnn1 112.9; ΔH 140.8 - 216.0 = -75.2 kcal/mol